Tautomeric equilibria, calculated (isolated molecules, 298.15 K, ±0.03 eV)

tautomer A: tautomer B | ΔH (A to B) (eV) | ΔG (A to B) (eV) | B at equilibrium (%)
COC(=O)CC=CC(=O)Cc1ccccc1: COC(=O)C=CCC(O)=Cc1ccccc1 | 0.308 | 0.313 | <1
COC(=O)CC=CC(=O)Cc1ccccc1: COC(=O)C=CC=C(O)Cc1ccccc1 | 0.166 | 0.165 | <1
COC(=O)CC=CC(=O)Cc1ccccc1: COC(O)=CC=CC(=O)Cc1ccccc1 | 0.791 | 0.788 | <1
COC(=O)CC=CC(=O)Cc1ccccc1: COC(=O)CC=CC(O)=Cc1ccccc1 | 0.236 | 0.238 | <1